Isomers (calculated, isolated molecules, 298.15 K, from a machine-learned potential, ±0.3 kcal/mol):

C13H19N3O3S

{"isomer": "COC(=O)[C@]12CCSC[C@@]1(CNc1ccn[nH]1)CCO2", "relative_enthalpy_kcal_per_mol": 0.0}
{"isomer": "COC(=O)[C@]12CCSC[C@]1(CNc1ccn[nH]1)CCO2", "relative_enthalpy_kcal_per_mol": 7.2}

C7H10O4

{"isomer": "COC[C@H]1C(=O)OC[C@@H]1C=O", "relative_enthalpy_kcal_per_mol": 0.0}
{"isomer": "COC[C@H]1C(=O)OC[C@H]1C=O", "relative_enthalpy_kcal_per_mol": 0.9}

C4H7NO2

{"isomer": "C=C[C@H](N)C(=O)O", "relative_enthalpy_kcal_per_mol": 0.0}
{"isomer": "C=CNCC(=O)O", "relative_enthalpy_kcal_per_mol": 0.1}
{"isomer": "OCC1=NCCO1", "relative_enthalpy_kcal_per_mol": 10.3}
{"isomer": "COC1=NCCO1", "relative_enthalpy_kcal_per_mol": 13.0}
{"isomer": "C=C(C)C[N+](=O)[O-]", "relative_enthalpy_kcal_per_mol": 68.5}
{"isomer": "C=CCC[N+](=O)[O-]", "relative_enthalpy_kcal_per_mol": 70.5}
{"isomer": "C=CCCON=O", "relative_enthalpy_kcal_per_mol": 72.5}
{"isomer": "O=[N+]([O-])CC1CC1", "relative_enthalpy_kcal_per_mol": 76.4}